**Conformers (computed, gas phase, atoms numbered as in the SMILES, hydrogens last, ±0.004 eV)**

C=C(CO/C=C\c1cccs1)c1cccs1

conformer: shape | ΔE (eV)
- 1: C1-C2-C3-O4 123°; C2-C3-O4-C5 -62°; C3-O4-C5-C6 165°; C5-C6-C7-C8 10°; C1-C2-C12-C13 -169° | 0.000
- 2: C1-C2-C3-O4 -120°; C2-C3-O4-C5 69°; C3-O4-C5-C6 -138°; C5-C6-C7-C8 -7°; C1-C2-C12-C13 -147° | 0.036
- 3: C1-C2-C3-O4 -5°; C2-C3-O4-C5 -78°; C3-O4-C5-C6 170°; C5-C6-C7-C8 2°; C1-C2-C12-C13 -30° | 0.043
- 4: C1-C2-C3-O4 123°; C2-C3-O4-C5 -73°; C3-O4-C5-C6 160°; C5-C6-C7-C8 -4°; C1-C2-C12-C13 -28° | 0.048
- 5: C1-C2-C3-O4 -126°; C2-C3-O4-C5 66°; C3-O4-C5-C6 -171°; C5-C6-C7-C8 1°; C1-C2-C12-C13 19° | 0.052

C=C(CO/C=C/c1ccncc1)CC(=O)O

- 1: C1-C2-C3-O4 5°; C2-C3-O4-C5 83°; C3-O4-C5-C6 -6°; C5-C6-C7-C8 -7°; C1-C2-C13-C14 -108° | 0.000
- 2: C1-C2-C3-O4 -131°; C2-C3-O4-C5 -180°; C3-O4-C5-C6 -1°; C5-C6-C7-C8 -15°; C1-C2-C13-C14 -118° | 0.015
- 3: C1-C2-C3-O4 121°; C2-C3-O4-C5 100°; C3-O4-C5-C6 0°; C5-C6-C7-C8 -173°; C1-C2-C13-C14 111° | 0.060
- 4: C1-C2-C3-O4 -131°; C2-C3-O4-C5 -177°; C3-O4-C5-C6 -3°; C5-C6-C7-C8 -19°; C1-C2-C13-C14 -124° | 0.083

C=C(CO/C=C\c1ccncc1)CC(=O)O

- 1: C1-C2-C3-O4 -136°; C2-C3-O4-C5 69°; C3-O4-C5-C6 -155°; C5-C6-C7-C8 172°; C1-C2-C13-C14 -122° | 0.000
- 2: C1-C2-C3-O4 136°; C2-C3-O4-C5 -70°; C3-O4-C5-C6 157°; C5-C6-C7-C8 6°; C1-C2-C13-C14 122° | 0.000
- 3: C1-C2-C3-O4 -133°; C2-C3-O4-C5 69°; C3-O4-C5-C6 -163°; C5-C6-C7-C8 176°; C1-C2-C13-C14 -120° | 0.002
- 4: C1-C2-C3-O4 -131°; C2-C3-O4-C5 -159°; C3-O4-C5-C6 -175°; C5-C6-C7-C8 -174°; C1-C2-C13-C14 -120° | 0.035
- 5: C1-C2-C3-O4 -130°; C2-C3-O4-C5 -162°; C3-O4-C5-C6 -169°; C5-C6-C7-C8 179°; C1-C2-C13-C14 -120° | 0.036

C=C(CO/C=C\c1ccncc1)CC(C)=O

- 1: C1-C2-C3-O4 -139°; C2-C3-O4-C5 68°; C3-O4-C5-C6 -153°; C5-C6-C7-C8 168°; C1-C2-C13-C14 -124° | 0.000
- 2: C1-C2-C3-O4 -141°; C2-C3-O4-C5 69°; C3-O4-C5-C6 -157°; C5-C6-C7-C8 -10°; C1-C2-C13-C14 -126° | 0.001
- 3: C1-C2-C3-O4 143°; C2-C3-O4-C5 140°; C3-O4-C5-C6 -169°; C5-C6-C7-C8 -10°; C1-C2-C13-C14 134° | 0.043
- 4: C1-C2-C3-O4 -143°; C2-C3-O4-C5 -151°; C3-O4-C5-C6 170°; C5-C6-C7-C8 11°; C1-C2-C13-C14 -134° | 0.044
- 5: C1-C2-C3-O4 129°; C2-C3-O4-C5 165°; C3-O4-C5-C6 175°; C5-C6-C7-C8 170°; C1-C2-C13-C14 -99° | 0.075

C=C(CO/C=C/c1ccncc1)P(C)C

- 1: C1-C2-C3-O4 -101°; C2-C3-O4-C5 -177°; C3-O4-C5-C6 -2°; C5-C6-C7-C8 -15°; C1-C2-P13-C14 -115° | 0.000
- 2: C1-C2-C3-O4 -123°; C2-C3-O4-C5 72°; C3-O4-C5-C6 -172°; C5-C6-C7-C8 15°; C1-C2-P13-C14 -151° | 0.000
- 3: C1-C2-C3-O4 102°; C2-C3-O4-C5 175°; C3-O4-C5-C6 3°; C5-C6-C7-C8 19°; C1-C2-P13-C14 112° | 0.000
- 4: C1-C2-C3-O4 -101°; C2-C3-O4-C5 -177°; C3-O4-C5-C6 0°; C5-C6-C7-C8 19°; C1-C2-P13-C14 -114° | 0.001
- 5: C1-C2-C3-O4 0°; C2-C3-O4-C5 -179°; C3-O4-C5-C6 -1°; C5-C6-C7-C8 165°; C1-C2-P13-C14 49° | 0.046

C=C(CO/C=C/c1ccncc1)[S@](C)=O

- 1: C1-C2-C3-O4 -126°; C2-C3-O4-C5 -178°; C3-O4-C5-C6 -2°; C5-C6-C7-C8 161°; C1-C2-S13-C14 105° | 0.000
- 2: C1-C2-C3-O4 -133°; C2-C3-O4-C5 77°; C3-O4-C5-C6 -6°; C5-C6-C7-C8 156°; C1-C2-S13-C14 111° | 0.011
- 3: C1-C2-C3-O4 148°; C2-C3-O4-C5 -73°; C3-O4-C5-C6 -1°; C5-C6-C7-C8 160°; C1-C2-S13-C14 119° | 0.021
- 4: C1-C2-C3-O4 140°; C2-C3-O4-C5 179°; C3-O4-C5-C6 0°; C5-C6-C7-C8 -18°; C1-C2-S13-C14 121° | 0.024
- 5: C1-C2-C3-O4 109°; C2-C3-O4-C5 178°; C3-O4-C5-C6 2°; C5-C6-C7-C8 -162°; C1-C2-S13-C14 -104° | 0.025